Calculated tautomeric equilibria (isolated molecules, 298.15 K, ±0.02 eV)

{"tautomer_a": "NC(=O)C1CCC(O)CC1", "tautomer_b": "NC(O)=C1CCC(O)CC1", "delta_h_a_to_b_ev": 1.045, "delta_g_a_to_b_ev": 1.064}
{"tautomer_a": "NC(=O)C1CCC(O)CC1", "tautomer_b": "N=C(O)C1CCC(O)CC1", "delta_h_a_to_b_ev": 0.502, "delta_g_a_to_b_ev": 0.532}
{"tautomer_a": "NC(=O)C1CCCCC1", "tautomer_b": "N=C(O)C1CCCCC1", "delta_h_a_to_b_ev": 0.496, "delta_g_a_to_b_ev": 0.531}
{"tautomer_a": "NC(=O)C1CCCCC1", "tautomer_b": "NC(O)=C1CCCCC1", "delta_h_a_to_b_ev": 1.051, "delta_g_a_to_b_ev": 1.077}
{"tautomer_a": "NCC1CCC(C(=O)O)CC1", "tautomer_b": "NCC1CCC(=C(O)O)CC1", "delta_h_a_to_b_ev": 1.123, "delta_g_a_to_b_ev": 1.097}